## Reaction enthalpies from bond strengths, computed (isolated molecules, 298.15 K, bond dissociation enthalpies in kJ/mol, ±2 kJ/mol)

CNC(=O)C(N)S(C)=O + OO -> CS(=O)C(N)C(=O)O + CNO; broken C-N in CNC(=O)C(N)S(C)=O 434.3, O-O in OO 209.5; formed C-O in CS(=O)C(N)C(=O)O 474.2, N-O in CNO 263.8; ΔH 643.8 - 738.0 = -94.2 kJ/mol

COC(N)C(=O)NCF + C -> COC(N)C(C)=O + NCF; broken C-N in COC(N)C(=O)NCF 410.1, C-H in C 438.0; formed C-C in COC(N)C(C)=O 357.3, N-H in NCF 435.1; ΔH 848.1 - 792.4 = 55.7 kJ/mol